**Conformers (calculated, isolated molecules, atoms numbered as in the SMILES, hydrogens last, ±0.1 kcal/mol)**

C/N=C(\CC(=O)O)Cc1ccc([N+](=O)[O-])cc1:

{"conformer": "1", "shape": "N2-C3-C4-C5 -107°; C3-C4-C5-O6 -84°; C4-C5-O7-H23 -177°; N2-C3-C8-C9 -116°; C3-C8-C9-C10 -106°", "energy_above_the_lowest_kcal_per_mol": 0.00}
{"conformer": "2", "shape": "N2-C3-C4-C5 90°; C3-C4-C5-O6 -101°; C4-C5-O7-H23 -178°; N2-C3-C8-C9 109°; C3-C8-C9-C10 -66°", "energy_above_the_lowest_kcal_per_mol": 0.40}
{"conformer": "3", "shape": "N2-C3-C4-C5 -85°; C3-C4-C5-O6 28°; C4-C5-O7-H23 -178°; N2-C3-C8-C9 118°; C3-C8-C9-C10 -70°", "energy_above_the_lowest_kcal_per_mol": 0.41}
{"conformer": "4", "shape": "N2-C3-C4-C5 -97°; C3-C4-C5-O6 -13°; C4-C5-O7-H23 178°; N2-C3-C8-C9 -111°; C3-C8-C9-C10 -114°", "energy_above_the_lowest_kcal_per_mol": 0.59}
{"conformer": "5", "shape": "N2-C3-C4-C5 -120°; C3-C4-C5-O6 -3°; C4-C5-O7-H23 180°; N2-C3-C8-C9 -122°; C3-C8-C9-C10 -108°", "energy_above_the_lowest_kcal_per_mol": 0.84}

O=C(O[C@H]1CCC[C@H]1Cn1ccnn1)[C@H]1C[C@H]2CCS[C@@H]2C1:

{"conformer": "1", "shape": "O1-C2-O3-C4 -5°; C2-O3-C4-C5 83°; C7-C8-C9-N10 174°; C8-C9-N10-C11 64°; O1-C2-C15-C16 81°", "energy_above_the_lowest_kcal_per_mol": 0.00}
{"conformer": "2", "shape": "O1-C2-O3-C4 3°; C2-O3-C4-C5 78°; C7-C8-C9-N10 -179°; C8-C9-N10-C11 -117°; O1-C2-C15-C16 108°", "energy_above_the_lowest_kcal_per_mol": 1.96}
{"conformer": "3", "shape": "O1-C2-O3-C4 2°; C2-O3-C4-C5 152°; C7-C8-C9-N10 -58°; C8-C9-N10-C11 -74°; O1-C2-C15-C16 -111°", "energy_above_the_lowest_kcal_per_mol": 2.51}
{"conformer": "4", "shape": "O1-C2-O3-C4 0°; C2-O3-C4-C5 165°; C7-C8-C9-N10 -65°; C8-C9-N10-C11 -75°; O1-C2-C15-C16 -37°", "energy_above_the_lowest_kcal_per_mol": 2.81}
{"conformer": "5", "shape": "O1-C2-O3-C4 3°; C2-O3-C4-C5 170°; C7-C8-C9-N10 -62°; C8-C9-N10-C11 -74°; O1-C2-C15-C16 -92°", "energy_above_the_lowest_kcal_per_mol": 2.90}

O=C(O[C@H]1CCC[C@H]1Cn1ccnn1)[C@H]1C[C@@H]2CCS[C@H]2C1:

{"conformer": "1", "shape": "O1-C2-O3-C4 -1°; C2-O3-C4-C5 80°; C7-C8-C9-N10 -178°; C8-C9-N10-C11 -104°; O1-C2-C15-C16 -22°", "energy_above_the_lowest_kcal_per_mol": 0.00}
{"conformer": "2", "shape": "O1-C2-O3-C4 7°; C2-O3-C4-C5 77°; C7-C8-C9-N10 47°; C8-C9-N10-C11 -77°; O1-C2-C15-C16 124°", "energy_above_the_lowest_kcal_per_mol": 1.07}
{"conformer": "3", "shape": "O1-C2-O3-C4 0°; C2-O3-C4-C5 166°; C7-C8-C9-N10 -170°; C8-C9-N10-C11 57°; O1-C2-C15-C16 -98°", "energy_above_the_lowest_kcal_per_mol": 1.12}
{"conformer": "4", "shape": "O1-C2-O3-C4 4°; C2-O3-C4-C5 81°; C7-C8-C9-N10 -61°; C8-C9-N10-C11 104°; O1-C2-C15-C16 135°", "energy_above_the_lowest_kcal_per_mol": 1.21}
{"conformer": "5", "shape": "O1-C2-O3-C4 3°; C2-O3-C4-C5 82°; C7-C8-C9-N10 -63°; C8-C9-N10-C11 102°; O1-C2-C15-C16 -87°", "energy_above_the_lowest_kcal_per_mol": 1.50}

O=C(O[C@H]1CCC[C@H]1Cn1ccnn1)[C@@H]1C[C@@H]2CCS[C@H]2C1:

{"conformer": "1", "shape": "O1-C2-O3-C4 4°; C2-O3-C4-C5 80°; C7-C8-C9-N10 179°; C8-C9-N10-C11 -97°; O1-C2-C15-C16 25°", "energy_above_the_lowest_kcal_per_mol": 0.00}
{"conformer": "2", "shape": "O1-C2-O3-C4 -7°; C2-O3-C4-C5 95°; C7-C8-C9-N10 171°; C8-C9-N10-C11 69°; O1-C2-C15-C16 22°", "energy_above_the_lowest_kcal_per_mol": 0.41}
{"conformer": "3", "shape": "O1-C2-O3-C4 2°; C2-O3-C4-C5 80°; C7-C8-C9-N10 -64°; C8-C9-N10-C11 101°; O1-C2-C15-C16 29°", "energy_above_the_lowest_kcal_per_mol": 0.96}
{"conformer": "4", "shape": "O1-C2-O3-C4 -4°; C2-O3-C4-C5 91°; C7-C8-C9-N10 58°; C8-C9-N10-C11 -77°; O1-C2-C15-C16 60°", "energy_above_the_lowest_kcal_per_mol": 1.11}

O=CCSSCc1cccs1:

{"conformer": "1", "shape": "O1-C2-C3-S4 -129°; C2-C3-S4-S5 51°; C3-S4-S5-C6 85°; S4-S5-C6-C7 -61°; S5-C6-C7-C8 -66°", "energy_above_the_lowest_kcal_per_mol": 0.00}
{"conformer": "2", "shape": "O1-C2-C3-S4 -125°; C2-C3-S4-S5 -75°; C3-S4-S5-C6 -89°; S4-S5-C6-C7 60°; S5-C6-C7-C8 -101°", "energy_above_the_lowest_kcal_per_mol": 0.24}
{"conformer": "3", "shape": "O1-C2-C3-S4 -109°; C2-C3-S4-S5 80°; C3-S4-S5-C6 -82°; S4-S5-C6-C7 -40°; S5-C6-C7-C8 119°", "energy_above_the_lowest_kcal_per_mol": 0.47}
{"conformer": "4", "shape": "O1-C2-C3-S4 105°; C2-C3-S4-S5 84°; C3-S4-S5-C6 -104°; S4-S5-C6-C7 65°; S5-C6-C7-C8 -100°", "energy_above_the_lowest_kcal_per_mol": 0.85}
{"conformer": "5", "shape": "O1-C2-C3-S4 -110°; C2-C3-S4-S5 75°; C3-S4-S5-C6 -87°; S4-S5-C6-C7 -50°; S5-C6-C7-C8 -66°", "energy_above_the_lowest_kcal_per_mol": 1.42}